Enthalpies of isomers, calculated (isolated molecules, 298.15 K)

C9H21N5OS (±0.3 kcal/mol):

isomer: enthalpy above the lowest of these (kcal/mol)
- CN(C)CN[C@H]1CCS[C@@](NN)(C(N)=O)C1: 0.8
- CN(C)CN[C@H]1CCS[C@](NN)(C(N)=O)C1: 0.0

C9H11ClS (±0.5 kcal/mol):

- SCC[C@H](Cl)c1ccccc1: 0.0
- C=C(C)C[C@H](Cl)c1cccs1: 16.8
- C=C[C@H](Cl)CCc1cccs1: 17.7

C9H16F2O (±0.5 kcal/mol):

- CC(C)(C)C[C@H](CC=O)C(F)F: 5.5
- CCO[C@H]1CCC[C@H](C(F)F)C1: 4.4
- COC[C@@H]1CC[C@@H](C(F)F)CC1: 8.4
- CCO[C@@H]1CC[C@@H](C(F)F)CC1: 4.6
- CC(C)(C)[C@H]1CC[C@@H]1OC(F)F: 15.1
- OCC[C@@H]1CC[C@@H](C(F)F)CC1: 0.0

C11H12O2 (±0.2 kcal/mol):

- C[C@H]1C(=O)OC[C@H]1c1ccccc1: 0.9
- C[C@H]1C(=O)OC[C@@H]1c1ccccc1: 0.0

C12H21N (±0.2 kcal/mol):

- C1CC[C@H]2[C@@H](C1)C[C@@H]2CNC1CC1: 0.0
- C1CC[C@H]2[C@@H](C1)C[C@H]2CNC1CC1: 0.8
- C1CC[C@H]2[C@H](C1)C[C@H]2CNC1CC1: 5.3
- C1CC[C@@H]2[C@@H](C1)C[C@H]2CNC1CC1: 8.0

C13H15N7O3S (±0.3 kcal/mol):

- CN1CO[C@H](O[C@@]2(/N=N/c3nccs3)NCOc3cncnc32)C1: 0.0
- CN1CO[C@H](O[C@]2(/N=N/c3nccs3)NCOc3cncnc32)C1: 0.5

C13H17N5O4S (±1 kcal/mol):

- C[C@H](CO)S[C@@H](Cc1[nH]nnc1/N=C/c1cc[nH]c1)OC(=O)O: 11.5
- CCOc1cc(S(=O)(=O)Nc2ccnc(CCO)n2)ncc1N: 0.0
- C#C[C@H]1CCCN(C(=O)Oc2[nH]cc(NN)c2S)[C@@H]([N+](=O)[O-])C1: 113.0
- CCn1ncc(C(=O)Oc2nncc(SCOC)c2CCO)n1: 50.3
- CN(C)C[C@](C)(CO)c1cc(OC(=O)Oc2ncsn2)ncn1: 7.2
- CCC(=O)N[C@H]1C[C@H](/C=N/O)SC[C@H]1C(=O)Oc1ccnnn1: 54.0

C17H26N4O2 (±0.3 kcal/mol):

- CO[C@H](C[C@H]1CCc2cnnnc21)[C@H](C)[C@]1(C)C[C@@H]1C/C=N\O: 3.0
- CO[C@H](C[C@@H]1CCc2cnnnc21)[C@H](C)[C@]1(C)C[C@H]1C/C=N/O: 0.0
- CO[C@H](C[C@H]1CCc2cnnnc21)[C@H](C)[C@]1(C)C[C@H]1C/C=N\O: 2.0
- CO[C@H](C[C@H]1CCc2cnnnc21)[C@@H](C)[C@@]1(C)C[C@@H]1C/C=N\O: 0.2